Relaxed molecules, calculated positions (Å). Atoms in the order of the SMILES, hydrogens last

20
C8H10O2
C 3.66 -1.14 3.14
C 2.39 -0.87 2.81
C 1.96 -0.57 1.46
C 0.68 -0.30 1.14
C 0.24 0.00 -0.20
C -1.04 0.26 -0.48
O -1.41 0.54 -1.78
C -2.73 0.79 -2.01
C -2.96 1.07 -3.46
O -3.57 0.79 -1.15
H 4.44 -1.15 2.39
H 3.95 -1.36 4.16
H 1.63 -0.88 3.58
H 2.71 -0.57 0.69
H -0.07 -0.30 1.92
H 0.96 0.00 -1.00
H -1.85 0.28 0.24
H -4.01 1.27 -3.63
H -2.36 1.93 -3.76
H -2.63 0.22 -4.05

Bonds of each atom but hydrogen, with their lengths:
C1: C2 1.34, H11 1.08, H12 1.08
C2: C1 1.34, C3 1.45, H13 1.08
C3: C2 1.45, C4 1.35, H14 1.07
C4: C3 1.35, C5 1.44, H15 1.08
C5: C4 1.44, C6 1.34, H16 1.08
C6: C5 1.34, O7 1.38, H17 1.08
O7: C6 1.38, C8 1.36
C8: O7 1.36, C9 1.49, O10 1.20
C9: C8 1.49, H18 1.08, H19 1.09, H20 1.09
O10: C8 1.20

Double bonds: C1=C2, C3=C4, C5=C6, C8=O10

C3=C4 E: C2 and C5 on opposite sides
C5=C6 E: C4 and O7 on opposite sides

SMILES: C=C/C=C/C=C/OC(C)=O


27
C13H12OS
O 0.54 0.78 -2.54
C 0.16 0.69 -1.23
C 0.61 1.62 -0.38
C 0.25 1.73 1.04
C -1.06 1.61 1.50
C -1.36 1.72 2.86
C -0.35 1.98 3.78
C 0.96 2.13 3.33
C 1.25 2.01 1.98
C -0.74 -0.47 -0.90
C -0.23 -1.75 -1.51
C -0.71 -2.40 -2.61
C 0.05 -3.56 -2.95
C 1.09 -3.76 -2.09
S 1.16 -2.54 -0.88
H 0.42 -0.08 -2.95
H 1.32 2.33 -0.77
H -1.86 1.45 0.79
H -2.39 1.63 3.19
H -0.59 2.07 4.83
H 1.75 2.34 4.04
H 2.27 2.13 1.64
H -1.74 -0.29 -1.31
H -0.83 -0.56 0.18
H -1.58 -2.07 -3.15
H -0.18 -4.21 -3.78
H 1.82 -4.55 -2.10

Bonds of each atom but hydrogen, with their lengths:
O1: C2 1.37, H16 0.96
C2: O1 1.37, C3 1.34, C10 1.50
C3: C2 1.34, C4 1.47, H17 1.08
C4: C3 1.47, C5 1.39, C9 1.40
C5: C4 1.39, C6 1.40, H18 1.08
C6: C5 1.40, C7 1.39, H19 1.09
C7: C6 1.39, C8 1.39, H20 1.08
C8: C7 1.39, C9 1.39, H21 1.08
C9: C4 1.40, C8 1.39, H22 1.08
C10: C2 1.50, C11 1.51, H23 1.10, H24 1.09
C11: C10 1.51, C12 1.36, S15 1.72
C12: C11 1.36, C13 1.43, H25 1.08
C13: C12 1.43, C14 1.36, H26 1.08
C14: C13 1.36, S15 1.72, H27 1.08
S15: C11 1.72, C14 1.72

Double bond: C2=C3
Aromatic bonds: C4:C5, C4:C9, C5:C6, C6:C7, C7:C8, C8:C9, C11:C12, C11:S15, C12:C13, C13:C14, C14:S15

C2=C3 E: O1 and C4 on opposite sides

SMILES: O/C(=C/c1ccccc1)Cc1cccs1